**Computed reaction thermochemistry (gas phase, 298.15 K, machine-learned potential, ±3 kJ/mol)**

reaction: type | ΔH (kJ/mol) | Gibbs energy of reaction (kJ/mol)
CC1(S)CCCCCN1 + ClCl ⇌ CC1(S)CCCC(Cl)CN1 + Cl: chlorination of a saturated carbon | -131 | -128
CC1(S)CCCCCN1 + ClCl ⇌ SC1(CCl)CCCCCN1 + Cl: chlorination of a saturated carbon | -122 | -119
CC1(S)CCCCS1 + OO ⇌ CC1(S)CCCCS1=O + O: oxidation of the sulfur atom with hydrogen peroxide | -225 | -218
CC1(S)CCCCS1 + ClCl ⇌ CC1(S)CCC(Cl)CS1 + Cl: chlorination of a saturated carbon | -133 | -130
CC1(S)CCCCS1 + ClCl ⇌ CC1(S)SCCCC1Cl + Cl: chlorination of a saturated carbon | -130 | -126
CC1(S)COCC1C#N + ClCl ⇌ CC1(S)COC(Cl)C1C#N + Cl: chlorination of a saturated carbon | -131 | -128
CC1(S)COCC1C#N + O ⇌ CC1(S)COCC1C(N)=O: addition of water to the C≡N bond | -82 | -33
CC1(S)COCC1C#N + ClCl ⇌ N#CC1COCC1(S)CCl + Cl: chlorination of a saturated carbon | -116 | -112
CC1(S)COCC1C#N + C ⇌ C#N + CC1COCC1(C)S: exchange of groups with methane | 31 | 31
CC12CCC1SCO2 + ClCl ⇌ ClCC12CCC1SCO2 + Cl: chlorination of a saturated carbon | -116 | -114
CC12CCC1SCO2 + [H][H] ⇌ CCC1SCOC1C: opening of the four-membered ring with hydrogen | -123 | -94
CC12CCC1SCO2 + ClCl ⇌ CC12OCSC1CC2Cl + Cl: chlorination of a saturated carbon | -124 | -121
CC12CCC1SCO2 + OO ⇌ CC12CCC1S(=O)CO2 + O: oxidation of the sulfur atom with hydrogen peroxide | -209 | -203
CC12CCCC1CCC2 + ClCl ⇌ CC12CCCC1C(Cl)CC2 + Cl: chlorination of a saturated carbon | -135 | -133
CC12CCCC1CCC2 + ClCl ⇌ CC12CCCC1(Cl)CCC2 + Cl: chlorination of a saturated carbon | -135 | -131